Computed geometry and vibrations of C=C[C@H]1CC[C@@H](CCO)[C@H]([C@@H](C)[C@@H](Br)C(=O)S(C)(=O)=O)C1, C15H25BrO4S (gas phase, Å, at the energy minimum):

46
C15H25BrO4S
H -1.3590 0.1780 -1.7034
C 0.5678 -0.7777 -3.4870
H 1.9988 -2.9282 2.8894
C 1.9281 0.5274 -1.8178
S 1.0622 -0.7724 3.0313
H 0.3592 -1.5997 -5.4187
O -0.5535 -2.5876 2.0112
C 0.9330 1.6519 -1.5675
H -1.9671 -2.5369 0.0026
H 0.7164 3.6529 0.6409
H 0.2293 3.0927 2.7409
C -1.8880 -0.3678 0.2629
H -3.4757 -1.8107 0.5354
H 1.4700 2.5702 -1.3173
C 1.2177 -0.7926 -2.1344
H 1.0375 -2.6950 4.3852
H 2.6465 -1.9269 4.2270
O -0.4255 2.7561 2.1279
C -1.3754 -0.3100 1.7072
C 0.8532 -1.6441 -4.4588
H 1.9619 -1.5933 -2.1457
O 0.6428 0.0851 4.0995
H -0.3016 -2.0397 -1.2583
H 0.7884 -1.2778 -0.1036
C -2.6050 -1.6643 -0.1011
O 1.9407 -0.2655 2.0118
H -2.9448 -1.6068 -1.1355
C -0.3291 3.4426 0.8826
H 0.5494 1.1277 0.4547
H -1.9269 2.2486 0.2085
C 1.7517 -2.2499 3.6994
H -0.9333 0.6601 1.9276
Br -2.8576 -0.4131 2.9856
C -0.4365 -1.4038 2.1562
C -0.8007 0.0157 -0.7723
H 2.5319 0.3865 -0.9172
C 0.2120 -1.1090 -1.0177
H 0.3652 1.8668 -2.4786
H 2.6067 0.7895 -2.6309
H -1.1056 3.0931 -1.0869
C -0.0487 1.3171 -0.4424
H -0.1798 -0.0148 -3.6776
H -2.6407 0.4221 0.2291
C -0.9418 2.5328 -0.1629
H -0.8677 4.3917 0.9345
H 1.5932 -2.4213 -4.3157

Frequencies (harmonic, cm-1): 28, 34, 44, 48, 52, 60, 67, 92, 123, 131, 134, 151, 160, 174, 177, 195, 205, 223, 229, 252, 265, 272, 305, 324, 331, 336, 353, 366, 373, 415, 442, 455, 490, 496, 525, 535, 577, 637, 672, 706, 733, 767, 788, 804, 818, 838, 869, 898, 925, 936, 940, 957, 970, 974, 988, 1001, 1014, 1019, 1027, 1044, 1062, 1083, 1092, 1109, 1118, 1122, 1133, 1158, 1178, 1181, 1193, 1224, 1242, 1250, 1264, 1277, 1294, 1307, 1320, 1324, 1335, 1342, 1350, 1356, 1361, 1363, 1367, 1379, 1386, 1395, 1407, 1415, 1420, 1433, 1442, 1452, 1458, 1470, 1482, 1488, 1493, 1501, 1502, 1520, 1526, 1688, 1790, 2989, 3012, 3015, 3024, 3031, 3034, 3041, 3042, 3048, 3054, 3058, 3064, 3067, 3080, 3093, 3096, 3108, 3120, 3138, 3150, 3153, 3173, 3190, 3231, 3863
Zero-point energy: 244.0 kcal/mol
Entropy at 298.15 K (vibrations below 60 cm^-1 counted as 60): 687.2 J/(mol K)
Rotational constants (GHz): 0.298, 0.170, 0.165